Bond lengths and angles (calculated, gas phase, atoms numbered as in the SMILES, hydrogens last)

CC(=O)O[C@@H]1C[C@@H]1S(C)(=O)=O

bond,length (Å)
C1-C2,1.493
C2=O3,1.204
C2-O4,1.352
O4-C5,1.401
C5-C6,1.485
C6-C7,1.510
C7-S8,1.758
S8-C9,1.762
S8=O10,1.432
S8=O11,1.435
C7-C5,1.505

angle,value (degrees)
C1-C2-O3,126.4
C1-C2-O4,110.7
O3-C2-O4,122.9
C2-O4-C5,115.7
O4-C5-C6,114.7
O4-C5-C7,121.3
C6-C5-C7,60.7
C5-C6-C7,60.3
C6-C7-S8,117.9
C6-C7-C5,59.0
S8-C7-C5,124.9
C7-S8-C9,103.3
C7-S8-O10,107.1
C7-S8-O11,108.9

CC(=O)O[C@@H]1C[C@H]1c1ccc(C(F)(F)F)cc1

bond,length (Å)
C1-C2,1.498
C2=O3,1.203
C2-O4,1.353
O4-C5,1.412
C5-C6,1.488
C6-C7,1.514
C7-C8,1.489
C8:C9,1.396
C9:C10,1.388
C10:C11,1.391
C11-C12,1.499
C12-F13,1.337
C12-F14,1.338
C12-F15,1.342
C11:C16,1.390
C16:C17,1.389
C7-C5,1.491
C17:C8,1.393

angle,value (degrees)
C1-C2-O3,125.9
C1-C2-O4,110.9
O3-C2-O4,123.2
C2-O4-C5,114.3
O4-C5-C6,115.6
O4-C5-C7,118.1
C6-C5-C7,61.1
C5-C6-C7,59.5
C6-C7-C8,121.4
C6-C7-C5,59.4
C8-C7-C5,119.7
C7-C8-C9,119.9
C7-C8-C17,120.9
C9-C8-C17,119.2